# Bonds broken and formed, calculated (gas phase, 298.15 K, bond dissociation enthalpies in kcal/mol, ±0.5 kcal/mol)

NCc1nc(Cl)co1 + C -> CCc1nc(Cl)co1 + N: ΔH -7.1 kcal/mol
  broken: C-N in NCc1nc(Cl)co1 73.2, C-H in C 104.7
  formed: C-C in CCc1nc(Cl)co1 77.8, N-H in N 107.2